**Effects of one substituent, computed (gas phase, 298.15 K, machine-learned potential, ±0.02 eV)**

**Bond dissociation enthalpy**

substituent: molecule | product | bond dissociation enthalpy (eV)
methylsulfonyl: CS(=O)(=O)N1CC(C(N)=O)CC1=O | CS(=O)(=O)N1CC(C(N)=O)[CH]C1=O + [H] | 4.105
trifluoromethyl: NC(=O)C1CC(=O)N(C(F)(F)F)C1 | NC(=O)C1[CH]C(=O)N(C(F)(F)F)C1 + [H] | 4.143
acetyl: CC(=O)N1CC(C(N)=O)CC1=O | CC(=O)N1CC(C(N)=O)[CH]C1=O + [H] | 4.146
methoxycarbonyl: COC(=O)N1CC(C(N)=O)CC1=O | COC(=O)N1CC(C(N)=O)[CH]C1=O + [H] | 4.151
cyano: N#CN1CC(C(N)=O)CC1=O | N#CN1CC(C(N)=O)[CH]C1=O + [H] | 4.153

substituent: molecule | product | bond dissociation enthalpy (eV)
methoxycarbonyl: COC(=O)CC(Br)CN | [CH2]C(=O)OC + NC[CH]Br | 3.720
isopropyl: CC(C)CC(Br)CN | [CH2]C(C)C + NC[CH]Br | 3.905
H: CC(Br)CN | [CH3] + NC[CH]Br | 3.916
2-oxopropyl: CC(=O)CCC(Br)CN | [CH2]CC(C)=O + NC[CH]Br | 3.935
fluoro: NCC(Br)CF | NC[CH]Br + [CH2]F | 3.956

**Proton affinity**

substituent: molecule | product | proton affinity (eV)
H: CC(=O)OC(=O)CC(C)C | CC(=O)OC(=[OH+])CC(C)C | 8.787
silyl: CC(C)CC(=O)OC(=O)C[SiH3] | CC(C)CC(=[OH+])OC(=O)C[SiH3] | 8.902
isopropyl: CC(C)CC(=O)OC(=O)CC(C)C | CC(C)CC(=O)OC(=[OH+])CC(C)C | 8.912
carbamoyl: CC(C)CC(=O)OC(=O)CC(N)=O | CC(C)CC(=[OH+])OC(=O)CC(N)=O | 9.031
4-aminophenyl: CC(C)CC(=O)OC(=O)Cc1ccc(N)cc1 | CC(C)CC(=[OH+])OC(=O)Cc1ccc(N)cc1 | 9.038